Calculated positions (Å) and forces (kJ/mol/Å, ±0.9), distorted molecules. Atoms in the order of the SMILES, hydrogens last

## C=C(C)/C=C/C=C/C=C/C(F)F

Energy above the relaxed shape: 227.5 kJ/mol

atom x y z Fx Fy Fz
C1 -4.138 1.321 1.438 -536.7 586.6 -129.1
C2 -3.139 0.568 1.487 533.6 -304.0 -133.0
C3 -3.050 -0.596 2.420 -134.5 151.0 299.9
C4 -2.023 0.816 0.483 258.4 -779.8 634.7
C5 -0.813 0.053 0.507 -474.9 520.8 -264.0
C6 0.177 0.328 -0.456 -36.4 178.6 -31.6
C7 1.291 -0.361 -0.471 403.9 -220.9 -51.7
C8 2.426 -0.105 -1.432 -288.5 223.5 -4.3
C9 3.579 -0.750 -1.501 -90.4 -335.4 261.1
C10 4.547 -0.488 -2.488 305.6 50.8 -211.9
F11 5.797 -0.222 -1.973 -20.5 16.0 63.1
F12 4.834 -1.549 -3.326 -88.7 6.8 27.8
H13 -5.014 1.258 2.065 3.6 -37.7 28.1
H14 -4.246 2.262 0.747 57.3 -194.6 104.6
H15 -2.162 -0.546 3.070 -25.7 44.4 -0.2
H16 -4.001 -0.633 3.156 207.9 -4.5 -180.2
H17 -2.891 -1.500 1.946 -27.2 -189.1 -123.5
H18 -2.097 1.547 -0.103 -75.3 565.7 -459.9
H19 -0.777 -0.715 1.122 59.0 -335.6 265.5
H20 0.073 1.244 -1.094 -4.4 -105.2 42.7
H21 1.502 -1.214 0.246 -58.8 103.5 -81.0
H22 2.143 0.798 -2.117 100.1 -164.9 95.7
H23 3.756 -1.711 -0.845 -28.5 203.1 -114.6
H24 4.326 0.369 -3.099 -38.9 21.2 -37.7

## CS(=O)(=O)Oc1ncccc1N

Energy above the relaxed shape: 143.7 kJ/mol

atom x y z Fx Fy Fz
C1 1.960 1.101 -2.077 0.7 0.7 0.9
S2 0.359 1.603 -1.570 -2.4 3.8 -1.8
O3 0.440 2.260 -0.310 -0.1 -2.3 -1.2
O4 -0.325 2.192 -2.665 1.3 -0.8 1.2
O5 -0.383 0.193 -1.352 -7.8 1.5 2.8
C6 -0.233 -0.436 -0.114 -85.7 92.4 -120.3
N7 0.926 -0.985 0.151 -169.8 207.3 -295.1
C8 0.864 -1.527 1.284 1098.4 -486.9 192.0
C9 0.016 -1.701 2.235 -461.6 42.5 245.3
C10 -1.204 -1.113 1.928 -99.7 11.5 48.4
C11 -1.360 -0.445 0.716 15.8 -5.4 2.3
N12 -2.551 0.122 0.311 -15.1 1.1 -5.2
H13 1.862 0.537 -2.998 -0.5 -0.2 -1.2
H14 2.532 2.012 -2.238 -0.3 -1.7 0.8
H15 2.387 0.493 -1.286 1.7 0.4 0.3
H16 2.020 -2.059 1.526 -301.8 126.6 -37.7
H17 0.157 -2.217 3.173 33.6 0.3 -25.6
H18 -2.034 -1.163 2.621 -10.0 5.8 -5.1
H19 -2.469 0.798 -0.429 -0.2 2.0 0.7
H20 -3.156 0.423 1.055 3.2 1.7 -1.5